## Acidities, computed (isolated molecules, 298.15 K, ±0.4 kcal/mol)

### C=C(C)CC(=O)F

ion formed,atom,deprotonation enthalpy (kcal/mol)
C=C(C)[CH-]C(=O)F,C,347.1

### C=CCC(=O)F

ion formed,atom,deprotonation enthalpy (kcal/mol)
C=C[CH-]C(=O)F,C,345.3

### CCCC(=O)F

ion formed,atom,deprotonation enthalpy (kcal/mol)
CC[CH-]C(=O)F,C,361.0

### CN(C)CC(=O)F

ion formed,atom,deprotonation enthalpy (kcal/mol)
CN(C)[CH-]C(=O)F,C,358.8

### COC(=O)CC(=O)F

ion formed,atom,deprotonation enthalpy (kcal/mol)
COC(=O)[CH-]C(=O)F,C,336.6

### CP(C)CC(=O)F

ion formed,atom,deprotonation enthalpy (kcal/mol)
CP(C)[CH-]C(=O)F,C,346.6

### N#CCCC(=O)F

ion formed,atom,deprotonation enthalpy (kcal/mol)
N#CC[CH-]C(=O)F,C,346.6
N#C[CH-]CC(=O)F,C,363.3

### NCC(=O)F

ion formed,atom,deprotonation enthalpy (kcal/mol)
N[CH-]C(=O)F,C,360.7
[NH-]CC(=O)F,N,384.2